**Enthalpies of homolysis (computed, isolated molecules, 298.15 K, some bonds left out, machine-learned potential, ±0.5 kcal/mol)**

CCCC(O)CC(N)=O

bond,radicals formed,enthalpy of homolysis (kcal/mol)
N-H,CCCC(O)CC([NH])=O + [H] (hydrogen atom),112.5
O-H,CCCC([O])CC(N)=O + [H] (hydrogen atom),107.0
C-H,[CH2]CCC(O)CC(N)=O + [H] (hydrogen atom),100.5
C-H,CC[CH]C(O)CC(N)=O + [H] (hydrogen atom),100.0
C-N,CCCC(O)C[C]=O + [NH2] (amino radical),99.5
C-O,CCC[CH]CC(N)=O + [OH] (hydroxyl radical),98.2
C-H,C[CH]CC(O)CC(N)=O + [H] (hydrogen atom),97.8
C-H,CCCC(O)[CH]C(N)=O + [H] (hydrogen atom),95.7
C-H,CCC[C](O)CC(N)=O + [H] (hydrogen atom),92.4
C-C,[CH2]C(O)CCC + N[C]=O,90.2
C-C,[CH2]C (ethyl radical) + [CH2]C(O)CC(N)=O,89.0
C-C,[CH3] (methyl radical) + [CH2]CC(O)CC(N)=O,88.4
C-C,CCC[CH]O + [CH2]C(N)=O,86.0
C-C,[CH2]CC + NC(=O)C[CH]O,85.0

C=CC1CCCC([N+](=O)[O-])N1

bond,radicals formed,enthalpy of homolysis (kcal/mol)
C-H,[CH]=CC1CCCC([N+](=O)[O-])N1 + [H] (hydrogen atom),111.6
C-H,C=[C]C1CCCC([N+](=O)[O-])N1 + [H] (hydrogen atom),109.7
C-H,C=CC1[CH]CCC([N+](=O)[O-])N1 + [H] (hydrogen atom),101.0
N-H,C=CC1CCCC([N+](=O)[O-])[N]1 + [H] (hydrogen atom),100.8
C-H,C=CC1CC[CH]C([N+](=O)[O-])N1 + [H] (hydrogen atom),100.1
C-H,C=CC1C[CH]CC([N+](=O)[O-])N1 + [H] (hydrogen atom),99.6
C-C,[CH]=C (vinyl radical) + O=[N+]([O-])C1CCC[CH]N1,95.8
C-H,C=C[C]1CCCC([N+](=O)[O-])N1 + [H] (hydrogen atom),80.5
C-N,C=CC1CCC[CH]N1 + O=[N+][O-],59.6

COC(=O)c1ccc(OC(C)=O)s1

bond,radicals formed,enthalpy of homolysis (kcal/mol)
C-H,COC(=O)c1c[c]c(OC(C)=O)s1 + [H] (hydrogen atom),117.4
C-H,COC(=O)c1[c]cc(OC(C)=O)s1 + [H] (hydrogen atom),116.5
C-C,CO[C]=O + CC(=O)Oc1cc[c]s1,114.0
C-O,COC(=O)c1cc[c]s1 + CC([O])=O,100.8
C-H,[CH2]C(=O)Oc1ccc(C(=O)OC)s1 + [H] (hydrogen atom),99.2
C-H,[CH2]OC(=O)c1ccc(OC(C)=O)s1 + [H] (hydrogen atom),99.1
C-O,C[O] (methoxy radical) + CC(=O)Oc1ccc([C]=O)s1,98.6
C-C,COC(=O)c1ccc(O[C]=O)s1 + [CH3] (methyl radical),94.9
C-O,[CH3] (methyl radical) + CC(=O)Oc1ccc(C([O])=O)s1,88.0
C-O,COC(=O)c1ccc([O])s1 + C[C]=O (acetyl radical),61.6

CC(=O)CC(c1ccccc1)c1ccncc1

bond,radicals formed,enthalpy of homolysis (kcal/mol)
C-H,CC(=O)CC(c1cc[c]cc1)c1ccncc1 + [H] (hydrogen atom),112.9
C-H,CC(=O)CC(c1c[c]ccc1)c1ccncc1 + [H] (hydrogen atom),112.5
C-H,CC(=O)CC(c1[c]cncc1)c1ccccc1 + [H] (hydrogen atom),112.1
C-H,CC(=O)CC(c1[c]cccc1)c1ccncc1 + [H] (hydrogen atom),111.5
C-H,CC(=O)CC(c1c[c]ncc1)c1ccccc1 + [H] (hydrogen atom),107.0
C-H,[CH2]C(=O)CC(c1ccccc1)c1ccncc1 + [H] (hydrogen atom),96.4
C-H,CC(=O)[CH]C(c1ccccc1)c1ccncc1 + [H] (hydrogen atom),92.3
C-C,CC(=O)C[CH]c1ccncc1 + [c]1ccccc1 (phenyl radical),90.3
C-C,CC(=O)C[CH]c1ccccc1 + [c]1ccncc1,89.7
C-C,[CH3] (methyl radical) + O=[C]CC(c1ccccc1)c1ccncc1,85.6
C-C,C[C]=O (acetyl radical) + [CH2]C(c1ccccc1)c1ccncc1,84.4
C-H,CC(=O)C[C](c1ccccc1)c1ccncc1 + [H] (hydrogen atom),83.3
C-C,[CH2]C(C)=O + [CH](c1ccccc1)c1ccncc1,66.7